Conformers of CP(C)[C@@H](C=O)/C=C/c1ccc(C#N)cc1 (computed, isolated molecules, atoms numbered as in the SMILES, hydrogens last, machine-learned potential, ±0.4 kJ/mol):

conformer: shape | relative energy (kJ/mol)
1: C1-P2-C4-C5 -82°; P2-C4-C5-O6 103°; P2-C4-C7-C8 96°; C7-C8-C9-C10 -3° | 0.00
2: C1-P2-C4-C5 -83°; P2-C4-C5-O6 104°; P2-C4-C7-C8 96°; C7-C8-C9-C10 166° | 0.06
3: C1-P2-C4-C5 39°; P2-C4-C5-O6 91°; P2-C4-C7-C8 85°; C7-C8-C9-C10 171° | 3.58
4: C1-P2-C4-C5 172°; P2-C4-C5-O6 -97°; P2-C4-C7-C8 113°; C7-C8-C9-C10 -168° | 4.26
5: C1-P2-C4-C5 -50°; P2-C4-C5-O6 -89°; P2-C4-C7-C8 93°; C7-C8-C9-C10 165° | 8.02